Bonds broken and formed (calculated, isolated molecules, 298.15 K, bond dissociation enthalpies in kcal/mol, from a machine-learned potential, ±0.5 kcal/mol):

Nc1ccc[nH]1 + chlorine, ClCl -> Nc1[nH]ccc1Cl + hydrogen chloride, Cl; broken C-H in Nc1ccc[nH]1 119.4, Cl-Cl in chlorine, ClCl 57.8; formed C-Cl in Nc1[nH]ccc1Cl 102.7, H-Cl in hydrogen chloride, Cl 103.0; ΔH 177.2 - 205.7 = -28.5 kcal/mol

C=CCC(COC)=NO + hydrogen, [H][H] -> C=CCC(CO)=NO + methane, C; broken O-C in C=CCC(COC)=NO 84.2, H-H in hydrogen, [H][H] 104.1; formed O-H in C=CCC(CO)=NO 106.5, C-H in methane, C 104.7; ΔH 188.3 - 211.2 = -22.9 kcal/mol

CC(N)(C#N)CC#N + chlorine, ClCl -> hydrogen chloride, Cl + N#CCC(N)(C#N)CCl; broken H-C in CC(N)(C#N)CC#N 103.4, Cl-Cl in chlorine, ClCl 57.8; formed H-Cl in hydrogen chloride, Cl 103.0, C-Cl in N#CCC(N)(C#N)CCl 84.1; ΔH 161.2 - 187.1 = -25.9 kcal/mol